**Bond dissociation enthalpies (computed, gas phase, 298.15 K, some bonds left out, from a machine-learned potential, ±1.9 kJ/mol)**

**C#CCC(C)CF**

bond: radicals formed; bond dissociation enthalpy (kJ/mol)
C-H: [C]#CCC(C)CF + [H] (hydrogen atom); 557.0
C-C: [C]#C + [CH2]C(C)CF; 526.8
C-F: C#CCC([CH2])C + [F] (fluorine atom); 475.1
C-H: C#CCC([CH2])CF + [H] (hydrogen atom); 427.1
C-H: C#CCC(C)[CH]F + [H] (hydrogen atom); 418.7
C-H: C#CC[C](C)CF + [H] (hydrogen atom); 414.1
C-C: C#CC[CH]C + [CH2]F; 385.0
C-C: C#CC[CH]CF + [CH3] (methyl radical); 382.0
C-H: C#C[CH]C(C)CF + [H] (hydrogen atom); 376.2
C-C: C#C[CH2] + C[CH]CF; 328.6

**CSCOC(=O)C(O)Br**

O-H: CSCOC(=O)C([O])Br + [H] (hydrogen atom); 467.9
C-O: CSC[O] + O=[C]C(O)Br; 419.2
C-H: [CH2]SCOC(=O)C(O)Br + [H] (hydrogen atom); 400.9
C-H: CS[CH]OC(=O)C(O)Br + [H] (hydrogen atom); 399.9
C-O: CSCOC(=O)[CH]Br + [OH] (hydroxyl radical); 387.4
C-H: CSCOC(=O)[C](O)Br + [H] (hydrogen atom); 384.7
C-C: CSCO[C]=O + O[CH]Br; 374.7
C-S: [CH3] (methyl radical) + O=C(OC[S])C(O)Br; 313.5
C-S: C[S] + [CH2]OC(=O)C(O)Br; 308.0
C-Br: CSCOC(=O)[CH]O + [Br] (bromine atom); 235.5

**CC(=O)OC(C=O)NC(=O)c1ccccc1**

C-H: CC(=O)OC(C=O)NC(=O)c1c[c]ccc1 + [H] (hydrogen atom); 472.8
C-H: CC(=O)OC(C=O)NC(=O)c1cc[c]cc1 + [H] (hydrogen atom); 472.6
C-H: CC(=O)OC(C=O)NC(=O)c1[c]cccc1 + [H] (hydrogen atom); 465.6
N-H: CC(=O)OC(C=O)[N]C(=O)c1ccccc1 + [H] (hydrogen atom); 455.4
C-C: CC(=O)OC(C=O)N[C]=O + [c]1ccccc1 (phenyl radical); 431.7
C-H: [CH2]C(=O)OC(C=O)NC(=O)c1ccccc1 + [H] (hydrogen atom); 414.7
C-O: C[C]=O (acetyl radical) + [O]C(C=O)NC(=O)c1ccccc1; 408.8
C-N: CC(=O)OC([NH])C=O + O=[C]c1ccccc1; 407.2
C-C: [CH3] (methyl radical) + O=[C]OC(C=O)NC(=O)c1ccccc1; 400.5
C-H: CC(=O)OC([C]=O)NC(=O)c1ccccc1 + [H] (hydrogen atom); 382.1
C-N: CC(=O)O[CH]C=O + [NH]C(=O)c1ccccc1; 362.9
C-H: CC(=O)O[C](C=O)NC(=O)c1ccccc1 + [H] (hydrogen atom); 349.4
C-C: CC(=O)O[CH]NC(=O)c1ccccc1 + [CH]=O (formyl radical); 329.5
C-O: CC([O])=O + O=C[CH]NC(=O)c1ccccc1; 288.0

**C=CC=CC(N)=O**

C-C: [CH]=C (vinyl radical) + [CH]=CC(N)=O; 487.7
C-H: [CH]=CC=CC(N)=O + [H] (hydrogen atom); 469.1
N-H: C=CC=CC([NH])=O + [H] (hydrogen atom); 465.2
C-H: C=CC=[C]C(N)=O + [H] (hydrogen atom); 464.0
C-H: C=C[C]=CC(N)=O + [H] (hydrogen atom); 426.2
C-C: [CH]=CC=C + N[C]=O; 420.8
C-H: C=[C]C=CC(N)=O + [H] (hydrogen atom); 413.4
C-N: C=CC=C[C]=O + [NH2] (amino radical); 409.1